Enthalpies of isomers, calculated (isolated molecules, 298.15 K)

C19H34N2O (±0.3 kcal/mol)

isomer,relative enthalpy (kcal/mol)
CO[C@@]12CC[C@@H]1NCC[C@@H](C[C@H]1CC[C@@H]3CCCC[C@H]3N1)C2,0.0
CO[C@@]12CC[C@@H]1NCC[C@H](C[C@@H]1CC[C@@H]3CCCC[C@H]3N1)C2,4.5
CO[C@@]12CC[C@@H]1NCC[C@@H](C[C@@H]1CC[C@@H]3CCCC[C@@H]3N1)C2,9.3
CO[C@@]12CC[C@@H]1NCC[C@@H](C[C@H]1CC[C@@H]3CCCC[C@@H]3N1)C2,9.6

C6H7NOS (±0.4 kcal/mol)

isomer,relative enthalpy (kcal/mol)
N=C(CO)c1cccs1,0.0
C=C(C#N)CO/C=C\S,31.3
C=C(C#N)/C=C/[S@@](C)=O,34.5

C4H6N2O3 (±0.4 kcal/mol)

isomer,relative enthalpy (kcal/mol)
N#C[C@@](N)(O)CC(=O)O,0.0
N#CC[C@@H](O)C[N+](=O)[O-],74.6
N/C=C\[C@@H](C=O)[N+](=O)[O-],87.9
CO[C@@H](C#N)C[N+](=O)[O-],91.3
O=CC/C=N/C[N+](=O)[O-],92.7
CC(=O)[C@@H]1N[C@H]1[N+](=O)[O-],94.2

C8H15N (±0.19 kcal/mol)

isomer,relative enthalpy (kcal/mol)
C1CN[C@@H]2CCC[C@@H]2C1,0.0
C1CN[C@@H]2CCC[C@H]2C1,0.7